**Calculated bond strengths of C=CC=COCC(F)F (isolated molecules, 298.15 K, ±0.5 kcal/mol)**

{"bond": "C-C", "radicals_formed": "[CH]=C + [CH]=COCC(F)F", "bond_dissociation_enthalpy_kcal_per_mol": 116.8}
{"bond": "C-O", "radicals_formed": "[CH]=CC=C + [O]CC(F)F", "bond_dissociation_enthalpy_kcal_per_mol": 101.5}
{"bond": "C-O", "radicals_formed": "C=CC=C[O] + [CH2]C(F)F", "bond_dissociation_enthalpy_kcal_per_mol": 55.5}
{"bond": "C-C", "radicals_formed": "[CH2]OC=CC=C + F[CH]F", "bond_dissociation_enthalpy_kcal_per_mol": 91.7}
{"bond": "C-F", "radicals_formed": "C=CC=COC[CH]F + [F]", "bond_dissociation_enthalpy_kcal_per_mol": 120.9}
{"bond": "C-H", "radicals_formed": "[CH]=CC=COCC(F)F + [H]", "bond_dissociation_enthalpy_kcal_per_mol": 111.9}
{"bond": "C-H", "radicals_formed": "C=[C]C=COCC(F)F + [H]", "bond_dissociation_enthalpy_kcal_per_mol": 103.5}
{"bond": "C-H", "radicals_formed": "C=C[C]=COCC(F)F + [H]", "bond_dissociation_enthalpy_kcal_per_mol": 104.0}
{"bond": "C-H", "radicals_formed": "C=CC=[C]OCC(F)F + [H]", "bond_dissociation_enthalpy_kcal_per_mol": 110.4}
{"bond": "C-H", "radicals_formed": "C=CC=CO[CH]C(F)F + [H]", "bond_dissociation_enthalpy_kcal_per_mol": 97.6}
{"bond": "C-H", "radicals_formed": "C=CC=COC[C](F)F + [H]", "bond_dissociation_enthalpy_kcal_per_mol": 102.7}